Bond dissociation enthalpies of COC(=O)N1CC(C(=O)O)CC1=O (computed, isolated molecules, 298.15 K, machine-learned potential, ±0.6 kcal/mol)

{"bond": "O-H", "radicals_formed": "COC(=O)N1CC(C([O])=O)CC1=O + hydrogen atom ([H])", "bond_dissociation_enthalpy_kcal_per_mol": 110.5}
{"bond": "C-O", "radicals_formed": "COC(=O)N1CC([C]=O)CC1=O + hydroxyl radical ([OH])", "bond_dissociation_enthalpy_kcal_per_mol": 110.1}
{"bond": "C-N", "radicals_formed": "CO[C]=O + O=C1CC(C(=O)O)C[N]1", "bond_dissociation_enthalpy_kcal_per_mol": 100.9}
{"bond": "C-H", "radicals_formed": "[CH2]OC(=O)N1CC(C(=O)O)CC1=O + hydrogen atom ([H])", "bond_dissociation_enthalpy_kcal_per_mol": 100.1}
{"bond": "C-O", "radicals_formed": "methoxy radical (C[O]) + O=[C]N1CC(C(=O)O)CC1=O", "bond_dissociation_enthalpy_kcal_per_mol": 98.8}
{"bond": "C-H", "radicals_formed": "COC(=O)N1CC(C(=O)O)[CH]C1=O + hydrogen atom ([H])", "bond_dissociation_enthalpy_kcal_per_mol": 95.4}
{"bond": "C-H", "radicals_formed": "COC(=O)N1[CH]C(C(=O)O)CC1=O + hydrogen atom ([H])", "bond_dissociation_enthalpy_kcal_per_mol": 94.9}
{"bond": "C-H", "radicals_formed": "COC(=O)N1C[C](C(=O)O)CC1=O + hydrogen atom ([H])", "bond_dissociation_enthalpy_kcal_per_mol": 90.5}
{"bond": "C-C", "radicals_formed": "COC(=O)N1C[CH]CC1=O + O=[C]O", "bond_dissociation_enthalpy_kcal_per_mol": 89.2}
{"bond": "C-O", "radicals_formed": "methyl radical ([CH3]) + [O]C(=O)N1CC(C(=O)O)CC1=O", "bond_dissociation_enthalpy_kcal_per_mol": 87.5}